Electron affinities of radicals, computed (gas phase, 298.15 K, ±0.6 kcal/mol):

radical: anion | electron affinity (kcal/mol)
C=CC(CCl)[N]C=COC(F)(F)F: C=CC(CCl)[N-]C=COC(F)(F)F | 46.5
N#Cc1cc2ccc([O])cc2o1: N#Cc1cc2ccc([O-])cc2o1 | 66.7